## Isomers, computed (gas phase, 298.15 K)

### C14H18O (±3 kJ/mol)

isomer	ΔH relative to the lowest isomer listed (kJ/mol)
CC(=O)[C@H]1CC[C@H](c2ccccc2)CC1	4.6
C=C(CO/C=C/CC)Cc1ccccc1	178.4
CC(=O)[C@@H]1CCCC[C@H]1c1ccccc1	0.0
Cc1ccc(/C=C/OCC2CCC2)cc1	188.6

### C7H12O3S (±0.9 kJ/mol)

isomer	ΔH relative to the lowest isomer listed (kJ/mol)
CO[C@@H]1CC[C@@H]([S@](C)=O)C1=O	0.0
CO[C@@H]1CC[C@H]([S@](C)=O)C1=O	1.7
CO[C@@H]1CC[C@H]([S@@](C)=O)C1=O	5.0
CO[C@@H]1CC[C@@H]([S@@](C)=O)C1=O	0.5